# Calculated effects of one substituent (isolated molecules, 298.15 K, ±0.5 kcal/mol)

## Addition of hydrogen cyanide to the carbonyl group with C#N

| substituent | molecule | product | reaction enthalpy (kcal/mol) |
| --- | --- | --- | --- |
| H | CC(=O)CC(O)CO | CC(O)(C#N)CC(O)CO | -8.4 |
| nitro | O=C(CC(O)CO)C[N+](=O)[O-] | N#CC(O)(CC(O)CO)C[N+](=O)[O-] | -12.0 |
| isopropenyl | C=C(C)CC(=O)CC(O)CO | C=C(C)CC(O)(C#N)CC(O)CO | -10.1 |
| acetoxy | CC(=O)OCC(=O)CC(O)CO | CC(=O)OCC(O)(C#N)CC(O)CO | -11.0 |
| trimethylsilyl | C[Si](C)(C)CC(=O)CC(O)CO | C[Si](C)(C)CC(O)(C#N)CC(O)CO | -7.3 |

## Bond dissociation enthalpy

| substituent | molecule | product | bond dissociation enthalpy (kcal/mol) |
| --- | --- | --- | --- |
| methylsulfonyl | CS(=O)(=O)C1CC(=O)N(C2CC2)C1 | CS(=O)(=O)C1[CH]N(C2CC2)C(=O)C1 + [H] | 91.4 |
| vinyl | C=CC1CC(=O)N(C2CC2)C1 | C=CC1[CH]N(C2CC2)C(=O)C1 + [H] | 93.2 |
| trifluoromethyl | O=C1CC(C(F)(F)F)CN1C1CC1 | O=C1CC(C(F)(F)F)[CH]N1C1CC1 + [H] | 92.5 |
| fluoro | O=C1CC(F)CN1C1CC1 | O=C1CC(F)[CH]N1C1CC1 + [H] | 92.0 |
| methoxycarbonyl | COC(=O)C1CC(=O)N(C2CC2)C1 | COC(=O)C1[CH]N(C2CC2)C(=O)C1 + [H] | 92.8 |

| substituent | molecule | product | bond dissociation enthalpy (kcal/mol) |
| --- | --- | --- | --- |
| vinyl | C=CCNC(=O)COS(C)(=O)=O | C=CC[N]C(=O)COS(C)(=O)=O + [H] | 109.0 |
| H | CNC(=O)COS(C)(=O)=O | C[N]C(=O)COS(C)(=O)=O + [H] | 108.7 |
| trifluoromethyl | CS(=O)(=O)OCC(=O)NCC(F)(F)F | CS(=O)(=O)OCC(=O)[N]CC(F)(F)F + [H] | 113.7 |
| isopropyl | CC(C)CNC(=O)COS(C)(=O)=O | CC(C)C[N]C(=O)COS(C)(=O)=O + [H] | 108.5 |
| acetoxy | CC(=O)OCNC(=O)COS(C)(=O)=O | CC(=O)OC[N]C(=O)COS(C)(=O)=O + [H] | 113.0 |